Calculated positions (Å), relaxed molecules. Atoms in the order of the SMILES, hydrogens last

Positions:
C1 0.698 -3.410 -0.545
O2 0.290 -2.193 0.089
C3 0.432 -1.112 -0.677
O4 0.859 -1.122 -1.801
C5 -0.011 0.146 0.035
N6 -0.359 0.052 1.314
C7 -0.734 1.199 1.892
C8 -0.763 2.402 1.217
C9 -0.377 2.371 -0.125
S10 -0.386 3.848 -1.066
N11 0.002 1.244 -0.721
H12 1.750 -3.359 -0.814
H13 0.525 -4.188 0.189
H14 0.110 -3.583 -1.441
H15 -1.017 1.138 2.934
H16 -1.067 3.319 1.700
H17 0.049 3.246 -2.179

Bonds of each atom but hydrogen, with their lengths:
C1: O2 1.432, H12 1.087, H13 1.083, H14 1.086
O2: C1 1.432, C3 1.332
C3: O2 1.332, O4 1.202, C5 1.512
O4: C3 1.202
C5: C3 1.512, N6 1.329, N11 1.333
N6: C5 1.329, C7 1.338
C7: N6 1.338, C8 1.380, H15 1.081
C8: C7 1.380, C9 1.397, H16 1.080
C9: C8 1.397, S10 1.751, N11 1.330
S10: C9 1.751, H17 1.338
N11: C5 1.333, C9 1.330

Double bond: C3=O4
Aromatic bonds: C5:N6, C5:N11, N6:C7, C7:C8, C8:C9, C9:N11

SMILES: COC(=O)c1nccc(S)n1

---

Positions:
Br1 1.984 -3.596 0.638
C2 3.096 -2.045 0.688
C3 3.487 -1.374 -0.581
C4 2.533 -0.683 0.376
C5 1.123 -0.500 0.003
C6 0.401 0.558 0.390
C7 -1.011 0.810 0.083
C8 -1.655 1.878 0.712
C9 -2.999 2.147 0.477
C10 -3.724 1.350 -0.400
C11 -3.092 0.287 -1.042
C12 -1.751 0.021 -0.805
H13 3.816 -2.123 1.486
H14 4.497 -1.004 -0.669
H15 3.051 -1.758 -1.491
H16 2.949 0.116 0.977
H17 0.676 -1.282 -0.600
H18 0.881 1.307 1.013
H19 -1.096 2.500 1.399
H20 -3.477 2.976 0.979
H21 -4.768 1.554 -0.586
H22 -3.646 -0.334 -1.730
H23 -1.278 -0.805 -1.319

Bonds of each atom but hydrogen, with their lengths:
Br1: C2 1.909
C2: Br1 1.909, C3 1.488, C4 1.506, H13 1.078
C3: C2 1.488, C4 1.518, H14 1.079, H15 1.080
C4: C2 1.506, C3 1.518, C5 1.470, H16 1.083
C5: C4 1.470, C6 1.338, H17 1.084
C6: C5 1.338, C7 1.467, H18 1.086
C7: C6 1.467, C8 1.397, C12 1.400
C8: C7 1.397, C9 1.391, H19 1.082
C9: C8 1.391, C10 1.389, H20 1.081
C10: C9 1.389, C11 1.393, H21 1.080
C11: C10 1.393, C12 1.388, H22 1.080
C12: C7 1.400, C11 1.388, H23 1.082

Double bond: C5=C6
Aromatic bonds: C7:C8, C7:C12, C8:C9, C9:C10, C10:C11, C11:C12

C5=C6 E: C4 and C7 on opposite sides

SMILES: Br[C@H]1C[C@H]1/C=C/c1ccccc1